Geometry (computed, gas phase, Å, at the energy minimum):

CP(C)[C@@H]1CC[C@@]2(CC[C@@]34COCN[C@@H]3CSC4)NCCCC[C@H]12, C19H35N2OPS:

59
C19H35N2OPS
H 1.996 -1.965 -1.311
C 1.650 -0.107 0.568
H -0.278 0.648 2.886
H -3.768 1.002 0.011
H 3.978 -3.229 -1.117
H -0.211 3.156 1.405
H 0.496 -1.702 2.323
H -3.793 0.246 2.150
H 3.901 0.054 2.285
C -0.291 1.536 0.199
H -4.397 -0.481 -3.542
C -1.765 1.629 -0.285
H -0.123 2.673 -2.975
C 3.595 -1.647 0.979
H 1.410 -3.195 2.079
P -2.192 0.063 -2.725
H -2.607 2.551 2.349
H -2.526 1.447 3.706
H -0.826 0.734 -4.643
H 0.203 3.415 -0.693
C 0.181 0.077 0.202
H 4.889 -1.365 2.687
H 3.837 -3.505 1.777
C -0.671 1.648 2.676
H -0.439 -0.485 0.902
C 3.588 -3.718 -0.216
C -2.201 1.588 2.672
C -1.893 0.646 -4.444
O 2.171 -3.752 -0.292
N 4.096 -3.017 0.926
H -2.082 2.638 0.001
C 2.064 -1.564 0.805
H -2.655 -0.330 -0.167
C -4.028 0.191 -2.767
H 1.503 2.243 -0.856
H -4.353 1.207 -3.002
C -0.216 1.924 -2.191
S 2.618 -1.628 3.462
H -0.030 -0.351 -0.780
H -2.371 1.610 -4.632
C 0.421 2.359 -0.880
H 0.280 1.020 -2.556
H 2.279 0.299 -0.229
C 3.918 -1.033 2.329
C 1.650 -2.440 -0.381
H 0.567 -2.542 -0.438
C 1.483 -2.110 2.115
C -2.778 0.647 0.307
H -4.467 -0.116 -1.821
H 1.860 0.481 1.463
H -2.341 2.418 -2.233
H -0.342 2.278 3.503
N -0.015 2.166 1.486
H -2.204 -0.456 2.083
C -2.768 0.446 1.833
C -1.698 1.622 -1.845
H 4.085 -1.087 0.176
H -2.303 -0.090 -5.136
H 3.914 -4.753 -0.191

Rotational constants (GHz): 0.303, 0.134, 0.110

C[C@@H]1CC[C@@H](Br)C[C@]1(S)NO, C7H14BrNOS:

25
C7H14BrNOS
C -0.302 0.614 -1.597
H -1.178 0.978 -2.137
O -2.400 -0.481 1.210
Br 1.041 2.934 -2.518
H 1.191 -2.275 1.722
H -0.388 -2.685 1.059
C 1.289 0.340 0.826
H 2.393 0.791 -0.972
C 0.501 1.775 -1.037
H 0.312 0.065 -2.314
C 1.720 1.301 -0.278
H -2.214 -0.123 2.080
C 0.495 -0.849 0.283
H 0.682 0.870 1.563
S -1.576 -1.733 -1.393
H 2.172 -0.035 1.346
N -1.669 0.398 0.345
C -0.746 -0.359 -0.491
H -2.390 0.763 -0.270
H 1.109 -1.345 -0.475
H -0.236 -1.398 2.256
H -2.183 -2.250 -0.320
C 0.238 -1.861 1.393
H -0.121 2.410 -0.412
H 2.260 2.153 0.133

Rotational constants (GHz): 1.236, 0.361, 0.328

C[C@@H]1CC[C@H](Br)C[C@@]1(S)NO, C7H14BrNOS:

25
C7H14BrNOS
C -1.077 -0.878 -1.419
H 1.587 0.017 -1.355
H 1.206 1.728 -1.378
H -2.015 -1.034 -1.950
Br -0.077 0.420 -3.757
H -0.271 -0.513 1.934
N -0.332 1.796 0.721
H 0.407 -2.728 1.024
C -1.310 -0.876 0.092
H -1.425 1.843 2.265
S 2.250 1.031 1.187
H 1.791 -1.704 1.416
C -0.463 0.441 -1.838
H -1.178 1.250 -1.718
H -2.044 -0.107 0.337
H 1.315 -1.939 -0.258
H 0.129 2.661 0.452
H -0.407 -1.692 -1.703
H 1.778 1.165 2.432
C -0.016 -0.627 0.879
C 0.823 0.748 -1.088
O -0.478 1.934 2.140
C 0.936 -1.813 0.756
H -1.731 -1.835 0.398
C 0.602 0.710 0.430

Rotational constants (GHz): 1.141, 0.373, 0.355

C[C@@H]1CC[C@H](Br)C[C@]1(S)NO, C7H14BrNOS:

25
C7H14BrNOS
H -0.762 3.022 -0.960
H 2.094 2.161 0.475
H 1.918 -0.900 -2.207
C -1.903 -0.209 1.573
H -0.168 1.719 1.615
C -0.045 -1.555 0.566
C -1.062 -0.436 0.320
H 1.064 1.401 -1.713
H 0.626 -1.254 1.372
H -1.270 -0.002 2.436
N 0.459 1.345 0.913
H -1.728 -0.747 -0.492
H -0.581 -2.444 0.902
H -2.606 0.613 1.451
C -0.345 0.831 -0.183
Br 3.058 -0.229 -0.162
C 0.526 0.508 -1.400
H -2.471 -1.111 1.799
S -1.640 2.039 -0.723
H 0.088 -2.248 -1.462
H -0.156 0.244 -2.211
C 0.764 -1.889 -0.677
O 1.191 2.497 0.489
C 1.470 -0.673 -1.244
H 1.481 -2.684 -0.479

Rotational constants (GHz): 1.104, 0.501, 0.427

CC(C)(C)[C@@H]1C[C@@H]1c1ccc(C(F)(F)F)cc1, C14H17F3:

34
C14H17F3
C 1.856 -0.832 0.259
C 2.546 -1.176 -0.898
H -2.183 3.534 0.834
C -2.532 1.009 -0.167
F 2.942 -3.574 -3.126
H -2.827 1.794 -0.865
H -1.142 3.106 2.198
H -2.200 0.148 -0.746
C 1.889 -1.855 -1.915
C -1.421 1.506 0.759
H -1.174 -2.116 -0.506
H -0.508 2.752 -0.729
F 3.762 -1.595 -3.320
H 0.616 2.256 0.528
C -0.257 -0.801 1.640
C -1.916 2.734 1.525
C -1.136 0.426 1.794
C -0.218 1.918 -0.088
C 0.508 -1.148 0.411
F 1.883 -2.084 -4.255
H 3.589 -0.917 -1.008
C 2.622 -2.271 -3.154
H 0.967 0.945 2.228
H 0.041 -2.735 -2.563
H -2.020 0.221 2.387
H -0.665 -1.675 2.133
H 0.118 0.150 3.624
H 2.373 -0.307 1.050
H 0.130 1.111 -0.728
C -0.131 -1.851 -0.616
H -3.414 0.718 0.406
C 0.548 -2.202 -1.772
C 0.152 0.318 2.559
H -2.798 2.494 2.122

Rotational constants (GHz): 1.063, 0.216, 0.208

OC/C=C/CC1CC1, C7H12O:

20
C7H12O
H -1.440 -3.333 1.327
H -2.412 -2.555 -0.001
H -2.481 -0.413 1.293
C -0.621 -1.399 0.599
C 1.183 1.132 -1.128
H 1.203 3.057 -0.217
C -1.693 -2.429 0.796
C -0.573 -0.608 -0.685
H -1.514 -1.180 2.630
C 0.080 0.726 -0.496
H 0.345 -1.626 1.030
H -0.383 1.391 0.228
H -1.599 -0.466 -1.038
C -1.734 -1.141 1.575
C 1.830 2.455 -0.882
H 1.958 3.006 -1.812
H -0.043 -1.170 -1.457
H 3.078 1.764 0.432
O 3.145 2.314 -0.352
H 1.672 0.475 -1.840

Rotational constants (GHz): 6.128, 0.715, 0.695